Computed positions (nm), relaxed molecules. Atoms in the order of the SMILES, hydrogens last

# CC(=O)[C@@H]1C(=O)NC(=O)[C@H]1C1CC1

atom,x (nm),y (nm),z (nm)
C1,-0.2648,-0.1185,0.1321
C2,-0.1195,-0.0826,0.1243
O3,-0.0494,-0.0690,0.2218
C4,-0.0624,-0.0631,-0.0163
C5,-0.0465,-0.1974,-0.0877
O6,-0.1287,-0.2848,-0.0997
N7,0.0811,-0.2006,-0.1393
C8,0.1577,-0.0877,-0.1122
O9,0.2684,-0.0686,-0.1552
C10,0.0762,0.0011,-0.0197
C11,0.0780,0.1456,-0.0600
C12,0.1905,0.2330,-0.0137
C13,0.0535,0.2498,0.0459
H14,-0.2922,-0.1404,0.2347
H15,-0.3241,-0.0345,0.0952
H16,-0.2848,-0.2034,0.0670
H17,-0.1349,-0.0059,-0.0747
H18,0.1149,-0.2775,-0.1949
H19,0.1205,-0.0088,0.0798
H20,0.0382,0.1663,-0.1586
H21,0.2668,0.1866,0.0470
H22,0.2262,0.3089,-0.0813
H23,-0.0031,0.3374,0.0187
H24,0.0379,0.2145,0.1469

Bonds of each atom but hydrogen, with their lengths:
C1: C2 0.1499, H14 0.1084, H15 0.1092, H16 0.1088
C2: C1 0.1499, O3 0.1209, C4 0.1530
O3: C2 0.1209
C4: C2 0.1530, C5 0.1529, C10 0.1528, H17 0.1093
C5: C4 0.1529, O6 0.1206, N7 0.1377
O6: C5 0.1206
N7: C5 0.1377, C8 0.1391, H18 0.1007
C8: N7 0.1391, O9 0.1203, C10 0.1519
O9: C8 0.1203
C10: C4 0.1528, C8 0.1519, C11 0.1500, H19 0.1094
C11: C10 0.1500, C12 0.1498, C13 0.1506, H20 0.1083
C12: C11 0.1498, C13 0.1503, H21 0.1080, H22 0.1077
C13: C11 0.1506, C12 0.1503, H23 0.1078, H24 0.1081

Angles: C1–C2–O3 123°, C1–C2–C4 116°, O3–C2–C4 121°, C2–C4–C5 111°, C2–C4–C10 114°, C5–C4–C10 105°, C4–C5–O6 128°, C4–C5–N7 107°, O6–C5–N7 125°, C5–N7–C8 115°, N7–C8–O9 124°, N7–C8–C10 107°, O9–C8–C10 128°, C4–C10–C8 105°, C4–C10–C11 115°, C8–C10–C11 113°, C10–C11–C12 119°, C10–C11–C13 118°, C12–C11–C13 60°, C11–C12–C13 60°, C11–C13–C12 60°

# CCCOC(=O)CCC

atom,x (nm),y (nm),z (nm)
C1,0.3045,0.0515,0.1345
C2,0.2833,0.1200,0.0003
C3,0.1743,0.0554,-0.0820
O4,0.0509,0.0696,-0.0096
C5,-0.0569,0.0167,-0.0698
O6,-0.0521,-0.0407,-0.1758
C7,-0.1819,0.0415,0.0106
C8,-0.2976,-0.0479,-0.0312
C9,-0.2744,-0.1939,0.0049
H10,0.3306,-0.0534,0.1207
H11,0.3850,0.0991,0.1903
H12,0.2141,0.0561,0.1949
H13,0.2589,0.2253,0.0148
H14,0.3752,0.1165,-0.0587
H15,0.1935,-0.0507,-0.0980
H16,0.1634,0.1027,-0.1796
H17,-0.1578,0.0291,0.1163
H18,-0.2069,0.1469,-0.0031
H19,-0.3125,-0.0383,-0.1387
H20,-0.3884,-0.0117,0.0174
H21,-0.2602,-0.2055,0.1124
H22,-0.1860,-0.2325,-0.0457
H23,-0.3592,-0.2555,-0.0244

Bonds of each atom but hydrogen, with their lengths:
C1: C2 0.1522, H10 0.1090, H11 0.1089, H12 0.1088
C2: C1 0.1522, C3 0.1511, H13 0.1091, H14 0.1093
C3: C2 0.1511, O4 0.1438, H15 0.1090, H16 0.1090
O4: C3 0.1438, C5 0.1343
C5: O4 0.1343, O6 0.1206, C7 0.1507
O6: C5 0.1206
C7: C5 0.1507, C8 0.1521, H17 0.1091, H18 0.1092
C8: C7 0.1521, C9 0.1522, H19 0.1090, H20 0.1092
C9: C8 0.1522, H21 0.1091, H22 0.1089, H23 0.1088

Angles: C1–C2–C3 113°, C2–C3–O4 108°, C3–O4–C5 115°, O4–C5–O6 123°, O4–C5–C7 111°, O6–C5–C7 125°, C5–C7–C8 113°, C7–C8–C9 113°

# O=C(CCC(=O)c1cccs1)Oc1ccccc1

atom,x (nm),y (nm),z (nm)
O1,0.1098,-0.0488,-0.0301
C2,0.1127,0.0630,0.0134
C3,0.0726,0.1865,-0.0627
C4,-0.0224,0.1514,-0.1754
C5,-0.1523,0.0950,-0.1215
O6,-0.1757,0.0922,-0.0020
C7,-0.2500,0.0452,-0.2191
C8,-0.2399,0.0380,-0.3560
C9,-0.3558,-0.0164,-0.4162
C10,-0.4511,-0.0491,-0.3233
S11,-0.4013,-0.0148,-0.1640
O12,0.1562,0.0953,0.1375
C13,0.1890,-0.0110,0.2218
C14,0.3213,-0.0268,0.2591
C15,0.3542,-0.1279,0.3489
C16,0.2551,-0.2112,0.3996
C17,0.1226,-0.1936,0.3605
C18,0.0887,-0.0929,0.2711
H19,0.1635,0.2319,-0.1024
H20,0.0279,0.2572,0.0068
H21,-0.0455,0.2396,-0.2353
H22,0.0227,0.0777,-0.2419
H23,-0.1525,0.0699,-0.4108
H24,-0.3681,-0.0310,-0.5224
H25,-0.5482,-0.0920,-0.3414
H26,0.3964,0.0392,0.2184
H27,0.4570,-0.1412,0.3790
H28,0.2809,-0.2896,0.4694
H29,0.0456,-0.2583,0.3997
H30,-0.0134,-0.0775,0.2392

Bonds of each atom but hydrogen, with their lengths:
O1: C2 0.1200
C2: O1 0.1200, C3 0.1505, O12 0.1354
C3: C2 0.1505, C4 0.1515, H19 0.1091, H20 0.1088
C4: C3 0.1515, C5 0.1515, H21 0.1091, H22 0.1090
C5: C4 0.1515, O6 0.1218, C7 0.1468
O6: C5 0.1218
C7: C5 0.1468, C8 0.1375, S11 0.1718
C8: C7 0.1375, C9 0.1415, H23 0.1080
C9: C8 0.1415, C10 0.1370, H24 0.1079
C10: C9 0.1370, S11 0.1704, H25 0.1077
S11: C7 0.1718, C10 0.1704
O12: C2 0.1354, C13 0.1396
C13: O12 0.1396, C14 0.1384, C18 0.1386
C14: C13 0.1384, C15 0.1392, H26 0.1079
C15: C14 0.1392, C16 0.1390, H27 0.1079
C16: C15 0.1390, C17 0.1393, H28 0.1081
C17: C16 0.1393, C18 0.1389, H29 0.1079
C18: C13 0.1386, C17 0.1389, H30 0.1081

Angles: O1–C2–C3 125°, O1–C2–O12 124°, C3–C2–O12 111°, C2–C3–C4 111°, C3–C4–C5 111°, C4–C5–O6 121°, C4–C5–C7 117°, O6–C5–C7 121°, C5–C7–C8 129°, C5–C7–S11 119°, C8–C7–S11 111°, C7–C8–C9 113°, C8–C9–C10 112°, C9–C10–S11 112°, C7–S11–C10 92°, C2–O12–C13 117°, O12–C13–C14 118°, O12–C13–C18 120°, C14–C13–C18 122°, C13–C14–C15 119°, C14–C15–C16 120°, C15–C16–C17 120°, C16–C17–C18 120°, C13–C18–C17 119°

# C=C(/C=C/CC#N)c1ccc(N)cc1

atom,x (nm),y (nm),z (nm)
C1,-0.1082,-0.0366,0.2743
C2,-0.0285,-0.0170,0.1679
C3,0.1158,-0.0012,0.1884
C4,0.2033,0.0405,0.0964
C5,0.3497,0.0580,0.1256
C6,0.4329,-0.0206,0.0340
N7,0.4966,-0.0828,-0.0398
C8,-0.0849,-0.0096,0.0310
C9,-0.0339,-0.0878,-0.0729
C10,-0.0901,-0.0842,-0.1996
C11,-0.1991,-0.0012,-0.2268
N12,-0.2513,0.0076,-0.3558
C13,-0.2501,0.0777,-0.1236
C14,-0.1937,0.0731,0.0031
H15,-0.0672,-0.0399,0.3744
H16,-0.2147,-0.0499,0.2628
H17,0.1515,-0.0236,0.2884
H18,0.1705,0.0642,-0.0040
H19,0.3724,0.0277,0.2277
H20,0.3789,0.1626,0.1150
H21,0.0498,-0.1536,-0.0542
H22,-0.0493,-0.1462,-0.2783
H23,-0.3473,0.0375,-0.3600
H24,-0.2356,-0.0739,-0.4127
H25,-0.3335,0.1438,-0.1432
H26,-0.2340,0.1356,0.0817

Bonds of each atom but hydrogen, with their lengths:
C1: C2 0.1344, H15 0.1082, H16 0.1079
C2: C1 0.1344, C3 0.1466, C8 0.1482
C3: C2 0.1466, C4 0.1336, H17 0.1085
C4: C3 0.1336, C5 0.1503, H18 0.1082
C5: C4 0.1503, C6 0.1466, H19 0.1089, H20 0.1091
C6: C5 0.1466, N7 0.1156
N7: C6 0.1156
C8: C2 0.1482, C9 0.1397, C14 0.1395
C9: C8 0.1397, C10 0.1387, H21 0.1081
C10: C9 0.1387, C11 0.1397, H22 0.1082
C11: C10 0.1397, N12 0.1394, C13 0.1396
N12: C11 0.1394, H23 0.1006, H24 0.1006
C13: C11 0.1396, C14 0.1388, H25 0.1082
C14: C8 0.1395, C13 0.1388, H26 0.1082

Angles: C1–C2–C3 119°, C1–C2–C8 121°, C3–C2–C8 120°, C2–C3–C4 126°, C3–C4–C5 123°, C4–C5–C6 112°, C5–C6–N7 179°, C2–C8–C9 121°, C2–C8–C14 121°, C9–C8–C14 118°, C8–C9–C10 121°, C9–C10–C11 121°, C10–C11–N12 121°, C10–C11–C13 118°, N12–C11–C13 121°, C11–C13–C14 121°, C8–C14–C13 121°

C3=C4 E: C2 and C5 on opposite sides

# C=CC(=C)c1ccc(C(F)(F)F)cc1

atom,x (nm),y (nm),z (nm)
C1,-0.1918,0.0135,-0.2428
C2,-0.0729,0.0606,-0.2820
C3,0.0453,0.0706,-0.1962
C4,0.1610,0.1188,-0.2435
C5,0.0335,0.0258,-0.0548
C6,-0.0079,0.1150,0.0441
C7,-0.0190,0.0736,0.1762
C8,0.0110,-0.0579,0.2099
C9,-0.0048,-0.1037,0.3517
F10,0.0801,-0.2025,0.3823
F11,-0.1284,-0.1503,0.3754
F12,0.0163,-0.0046,0.4391
C13,0.0515,-0.1480,0.1122
C14,0.0624,-0.1060,-0.0197
H15,-0.2748,0.0087,-0.3117
H16,-0.2084,-0.0211,-0.1417
H17,-0.0597,0.0946,-0.3841
H18,0.2487,0.1264,-0.1808
H19,0.1692,0.1514,-0.3463
H20,-0.0308,0.2172,0.0173
H21,-0.0498,0.1433,0.2528
H22,0.0751,-0.2500,0.1390
H23,0.0942,-0.1754,-0.0962

Bonds of each atom but hydrogen, with their lengths:
C1: C2 0.1338, H15 0.1080, H16 0.1081
C2: C1 0.1338, C3 0.1464, H17 0.1084
C3: C2 0.1464, C4 0.1340, C5 0.1488
C4: C3 0.1340, H18 0.1081, H19 0.1082
C5: C3 0.1488, C6 0.1395, C14 0.1394
C6: C5 0.1395, C7 0.1389, H20 0.1081
C7: C6 0.1389, C8 0.1390, H21 0.1080
C8: C7 0.1390, C9 0.1498, C13 0.1389
C9: C8 0.1498, F10 0.1338, F11 0.1342, F12 0.1338
F10: C9 0.1338
F11: C9 0.1342
F12: C9 0.1338
C13: C8 0.1389, C14 0.1389, H22 0.1081
C14: C5 0.1394, C13 0.1389, H23 0.1081

Angles: C1–C2–C3 125°, C2–C3–C4 121°, C2–C3–C5 118°, C4–C3–C5 121°, C3–C5–C6 120°, C3–C5–C14 120°, C6–C5–C14 119°, C5–C6–C7 121°, C6–C7–C8 120°, C7–C8–C9 120°, C7–C8–C13 120°, C9–C8–C13 120°, C8–C9–F10 112°, C8–C9–F11 112°, C8–C9–F12 112°, F10–C9–F11 107°, F10–C9–F12 107°, F11–C9–F12 107°, C8–C13–C14 120°, C5–C14–C13 121°

# CCC[C@@H](Cl)N=O

atom,x (nm),y (nm),z (nm)
C1,-0.1951,0.0021,-0.1027
C2,-0.0808,0.0606,-0.0210
C3,0.0271,-0.0433,0.0062
C4,0.1441,0.0108,0.0852
Cl5,0.0983,0.0582,0.2498
N6,0.2435,-0.1002,0.1023
O7,0.3455,-0.0793,0.0417
H8,-0.2428,-0.0800,-0.0492
H9,-0.2710,0.0773,-0.1233
H10,-0.1592,-0.0365,-0.1981
H11,-0.1186,0.0989,0.0738
H12,-0.0367,0.1453,-0.0740
H13,0.0670,-0.0806,-0.0886
H14,-0.0145,-0.1287,0.0600
H15,0.1931,0.0955,0.0377

Bonds of each atom but hydrogen, with their lengths:
C1: C2 0.1522, H8 0.1090, H9 0.1088, H10 0.1090
C2: C1 0.1522, C3 0.1522, H11 0.1090, H12 0.1092
C3: C2 0.1522, C4 0.1512, H13 0.1094, H14 0.1092
C4: C3 0.1512, Cl5 0.1773, N6 0.1500, H15 0.1088
Cl5: C4 0.1773
N6: C4 0.1500, O7 0.1205
O7: N6 0.1205

Angles: C1–C2–C3 111°, C2–C3–C4 113°, C3–C4–Cl5 112°, C3–C4–N6 108°, Cl5–C4–N6 105°, C4–N6–O7 112°

C4 [C@@H]: H15, Cl5, N6 clockwise seen from C3

# C=Cc1cccc(/C=C\C(=O)O)c1

atom,x (nm),y (nm),z (nm)
C1,0.0827,-0.2818,0.1450
C2,-0.0159,-0.2081,0.1970
C3,-0.0611,-0.0773,0.1475
C4,-0.1510,-0.0028,0.2241
C5,-0.1951,0.1217,0.1805
C6,-0.1498,0.1723,0.0599
C7,-0.0591,0.0997,-0.0191
C8,-0.0191,0.1630,-0.1449
C9,0.0717,0.1371,-0.2413
C10,0.1706,0.0289,-0.2541
O11,0.1887,-0.0675,-0.1835
O12,0.2470,0.0506,-0.3637
C13,-0.0164,-0.0254,0.0258
H14,0.1087,-0.3771,0.1887
H15,0.1397,-0.2494,0.0591
H16,-0.0684,-0.2452,0.2843
H17,-0.1862,-0.0426,0.3183
H18,-0.2649,0.1784,0.2404
H19,-0.1844,0.2689,0.0255
H20,-0.0756,0.2537,-0.1638
H21,0.0764,0.2076,-0.3231
H22,0.3096,-0.0228,-0.3672
H23,0.0515,-0.0821,-0.0353

Bonds of each atom but hydrogen, with their lengths:
C1: C2 0.1336, H14 0.1080, H15 0.1081
C2: C1 0.1336, C3 0.1470, H16 0.1084
C3: C2 0.1470, C4 0.1396, C13 0.1397
C4: C3 0.1396, C5 0.1391, H17 0.1082
C5: C4 0.1391, C6 0.1384, H18 0.1081
C6: C5 0.1384, C7 0.1405, H19 0.1082
C7: C6 0.1405, C8 0.1464, C13 0.1396
C8: C7 0.1464, C9 0.1349, H20 0.1085
C9: C8 0.1349, C10 0.1471, H21 0.1081
C10: C9 0.1471, O11 0.1209, O12 0.1354
O11: C10 0.1209
O12: C10 0.1354, H22 0.0965
C13: C3 0.1397, C7 0.1396, H23 0.1075

Angles: C1–C2–C3 126°, C2–C3–C4 119°, C2–C3–C13 122°, C4–C3–C13 119°, C3–C4–C5 121°, C4–C5–C6 120°, C5–C6–C7 121°, C6–C7–C8 116°, C6–C7–C13 119°, C8–C7–C13 125°, C7–C8–C9 136°, C8–C9–C10 131°, C9–C10–O11 130°, C9–C10–O12 109°, O11–C10–O12 121°, C3–C13–C7 121°

C8=C9 Z: C7 and C10 on the same side

# O[C@@H](/C=C\[C@@H]1CO1)C(F)F

atom,x (nm),y (nm),z (nm)
O1,0.1306,0.0925,0.1184
C2,0.0248,0.0098,0.1575
C3,-0.1060,0.0250,0.0841
C4,-0.1330,0.0636,-0.0410
C5,-0.0463,0.1025,-0.1545
C6,0.0259,0.0015,-0.2333
O7,0.0959,0.0911,-0.1463
C8,0.0711,-0.1353,0.1548
F9,0.0918,-0.1761,0.0268
F10,-0.0243,-0.2164,0.2077
H11,0.1403,0.0850,0.0223
H12,0.0056,0.0322,0.2627
H13,-0.1918,-0.0026,0.1441
H14,-0.2379,0.0668,-0.0684
H15,-0.0783,0.1918,-0.2070
H16,0.0236,-0.1011,-0.1993
H17,0.0440,0.0189,-0.3385
H18,0.1639,-0.1492,0.2098

Bonds of each atom but hydrogen, with their lengths:
O1: C2 0.1399, H11 0.0969
C2: O1 0.1399, C3 0.1508, C8 0.1523, H12 0.1093
C3: C2 0.1508, C4 0.1337, H13 0.1083
C4: C3 0.1337, C5 0.1480, H14 0.1085
C5: C4 0.1480, C6 0.1470, O7 0.1429, H15 0.1084
C6: C5 0.1470, O7 0.1432, H16 0.1081, H17 0.1082
O7: C5 0.1429, C6 0.1432
C8: C2 0.1523, F9 0.1359, F10 0.1359, H18 0.1088
F9: C8 0.1359
F10: C8 0.1359

Angles: O1–C2–C3 117°, O1–C2–C8 109°, C3–C2–C8 111°, C2–C3–C4 131°, C3–C4–C5 132°, C4–C5–C6 121°, C4–C5–O7 121°, C6–C5–O7 59°, C5–C6–O7 59°, C5–O7–C6 62°, C2–C8–F9 110°, C2–C8–F10 110°, F9–C8–F10 107°

C2 [C@@H]: H12, C3, C8 clockwise seen from O1
C3=C4 Z: C2 and C5 on the same side